Calculated conformers (isolated molecules, atoms numbered as in the SMILES, hydrogens last, from a machine-learned potential, ±0.4 kJ/mol)

**CSCC(=O)SCc1ccc(Cl)cc1**

| conformer | shape | energy above the lowest (kJ/mol) |
| --- | --- | --- |
| 1 | C1-S2-C3-C4 -64°; S2-C3-C4-O5 91°; C3-C4-S6-C7 168°; C4-S6-C7-C8 -75°; S6-C7-C8-C9 -70° | 0.0 |
| 2 | C1-S2-C3-C4 69°; S2-C3-C4-O5 -84°; C3-C4-S6-C7 -178°; C4-S6-C7-C8 -91°; S6-C7-C8-C9 -89° | 1.6 |
| 3 | C1-S2-C3-C4 -66°; S2-C3-C4-O5 -70°; C3-C4-S6-C7 -171°; C4-S6-C7-C8 87°; S6-C7-C8-C9 -87° | 3.6 |
| 4 | C1-S2-C3-C4 -69°; S2-C3-C4-O5 84°; C3-C4-S6-C7 176°; C4-S6-C7-C8 -178°; S6-C7-C8-C9 -96° | 5.5 |
| 5 | C1-S2-C3-C4 69°; S2-C3-C4-O5 -84°; C3-C4-S6-C7 -177°; C4-S6-C7-C8 -171°; S6-C7-C8-C9 -93° | 5.5 |

**CSCC(=O)SCc1ccccc1**

| conformer | shape | energy above the lowest (kJ/mol) |
| --- | --- | --- |
| 1 | C1-S2-C3-C4 64°; S2-C3-C4-O5 -90°; C3-C4-S6-C7 -170°; C4-S6-C7-C8 79°; S6-C7-C8-C9 73° | 0.0 |
| 2 | C1-S2-C3-C4 70°; S2-C3-C4-O5 -83°; C3-C4-S6-C7 -179°; C4-S6-C7-C8 -88°; S6-C7-C8-C9 -83° | 1.5 |
| 3 | C1-S2-C3-C4 -60°; S2-C3-C4-O5 -67°; C3-C4-S6-C7 -169°; C4-S6-C7-C8 83°; S6-C7-C8-C9 -99° | 3.0 |
| 4 | C1-S2-C3-C4 69°; S2-C3-C4-O5 -85°; C3-C4-S6-C7 -176°; C4-S6-C7-C8 179°; S6-C7-C8-C9 -84° | 4.3 |
| 5 | C1-S2-C3-C4 -85°; S2-C3-C4-O5 -87°; C3-C4-S6-C7 -179°; C4-S6-C7-C8 -96°; S6-C7-C8-C9 84° | 6.3 |